# Computed enthalpies of homolysis of CCOC1CCC1CN (isolated molecules, 298.15 K, from a machine-learned potential, ±2 kJ/mol)

bond: radicals formed; enthalpy of homolysis (kJ/mol)
C-H: [CH2]COC1CCC1CN + hydrogen atom ([H]); 429.0
C-H: CCOC1[CH]CC1CN + hydrogen atom ([H]); 424.5
C-H: CCOC1C[CH]C1CN + hydrogen atom ([H]); 421.3
C-H: CCOC1CC[C]1CN + hydrogen atom ([H]); 418.7
N-H: CCOC1CCC1C[NH] + hydrogen atom ([H]); 417.6
C-H: CCO[C]1CCC1CN + hydrogen atom ([H]); 400.4
C-H: C[CH]OC1CCC1CN + hydrogen atom ([H]); 398.0
C-H: CCOC1CCC1[CH]N + hydrogen atom ([H]); 383.8
C-O: CC[O] + NCC1[CH]CC1; 375.7
C-C: methyl radical ([CH3]) + [CH2]OC1CCC1CN; 367.7
C-C: CCOC1[CH]CC1 + [CH2]N; 355.5
C-N: [CH2]C1CCC1OCC + amino radical ([NH2]); 352.9
C-O: ethyl radical ([CH2]C) + NCC1CCC1[O]; 348.5